# Tautomers, calculated (isolated molecules, 298.15 K, ±0.011 eV)

tautomer A: tautomer B, ΔH (A to B) (eV), ΔG (A to B) (eV), B at equilibrium (%)
C=NC(=C)O: C=NC(C)=O, -0.628, -0.667, >99